## Electron affinities of radicals, computed (isolated molecules, 298.15 K, from a machine-learned potential, ±1.9 kJ/mol)

| radical | anion | electron affinity (kJ/mol) |
| --- | --- | --- |
| CCc1cscc1[NH] | CCc1cscc1[NH-] | 138.4 |
| CN(C)c1cscc1[NH] | CN(C)c1cscc1[NH-] | 136.5 |
| COc1cscc1[NH] | COc1cscc1[NH-] | 125.6 |
| COc1cscc1[S] | COc1cscc1[S-] | 220.3 |